Calculated conformers (gas phase, atoms numbered as in the SMILES, hydrogens last, ±0.1 kcal/mol)

**CC(C)c1cc(-c2ccccc2)ccn1**

{"conformer": "1", "shape": "C1-C2-C4-C5 -118°; C5-C6-C7-C8 37°", "delta_e_kcal_per_mol": 0.00}
{"conformer": "2", "shape": "C1-C2-C4-C5 -57°; C5-C6-C7-C8 -142°", "delta_e_kcal_per_mol": 0.80}

**CC(C)c1cc(Br)ccn1**

{"conformer": "1", "shape": "C1-C2-C4-C5 -118°", "delta_e_kcal_per_mol": 0.00}
{"conformer": "2", "shape": "C1-C2-C4-C5 -62°", "delta_e_kcal_per_mol": 0.79}

**CC(C)c1cc(C(=O)O)ccn1**

{"conformer": "1", "shape": "C1-C2-C4-C5 -119°; C5-C6-C7-O8 -1°; C6-C7-O9-H21 180°", "delta_e_kcal_per_mol": 0.00}
{"conformer": "2", "shape": "C1-C2-C4-C5 -118°; C5-C6-C7-O8 -180°; C6-C7-O9-H21 180°", "delta_e_kcal_per_mol": 0.03}
{"conformer": "3", "shape": "C1-C2-C4-C5 62°; C5-C6-C7-O8 -1°; C6-C7-O9-H21 180°", "delta_e_kcal_per_mol": 0.72}
{"conformer": "4", "shape": "C1-C2-C4-C5 62°; C5-C6-C7-O8 -180°; C6-C7-O9-H21 180°", "delta_e_kcal_per_mol": 0.77}
{"conformer": "5", "shape": "C1-C2-C4-C5 117°; C5-C6-C7-O8 -21°; C6-C7-O9-H21 -6°", "delta_e_kcal_per_mol": 5.93}

**CC(C)c1cc(C2CC2)ccn1**

{"conformer": "1", "shape": "C1-C2-C4-C5 -119°; C5-C6-C7-C8 -35°", "delta_e_kcal_per_mol": 0.00}
{"conformer": "2", "shape": "C1-C2-C4-C5 -119°; C5-C6-C7-C8 -145°", "delta_e_kcal_per_mol": 0.00}
{"conformer": "3", "shape": "C1-C2-C4-C5 -119°; C5-C6-C7-C8 -57°", "delta_e_kcal_per_mol": 1.55}
{"conformer": "4", "shape": "C1-C2-C4-C5 62°; C5-C6-C7-C8 -126°", "delta_e_kcal_per_mol": 2.36}

**CC(C)c1cc(CN)ccn1**

{"conformer": "1", "shape": "C1-C2-C4-C5 -119°; C5-C6-C7-N8 -149°; C6-C7-N8-H22 -173°", "delta_e_kcal_per_mol": 0.00}
{"conformer": "2", "shape": "C1-C2-C4-C5 -119°; C5-C6-C7-N8 -88°; C6-C7-N8-H22 58°", "delta_e_kcal_per_mol": 0.20}
{"conformer": "3", "shape": "C1-C2-C4-C5 -59°; C5-C6-C7-N8 -148°; C6-C7-N8-H22 68°", "delta_e_kcal_per_mol": 0.84}
{"conformer": "4", "shape": "C1-C2-C4-C5 -62°; C5-C6-C7-N8 -89°; C6-C7-N8-H22 -58°", "delta_e_kcal_per_mol": 1.04}

**CC(C)c1cc(F)ccn1**

{"conformer": "1", "shape": "C1-C2-C4-C5 -118°", "delta_e_kcal_per_mol": 0.00}
{"conformer": "2", "shape": "C1-C2-C4-C5 -62°", "delta_e_kcal_per_mol": 0.79}